**Conformers, calculated (gas phase, atoms numbered as in the SMILES, hydrogens last, ±0.1 kcal/mol)**

**CP(C)N1CC[C@@H]2CCNC[C@H]21**

conformer: shape, relative energy (kcal/mol)
1: C1-P2-N4-C5 -53°; C6 on C7 equatorial; N4 on C12 equatorial, 0.00
2: C1-P2-N4-C5 118°; C6 on C7 equatorial; N4 on C12 equatorial, 1.56
3: C1-P2-N4-C5 -52°; C6 on C7 equatorial; N4 on C12 equatorial, 3.41
4: C1-P2-N4-C5 48°, 5.99
5: C1-P2-N4-C5 -144°, 6.86

**O=Cc1cscc1C=O**

1: O1-C2-C3-C4 0°; C6-C7-C8-O9 -179°, 0.00
2: O1-C2-C3-C4 0°; C6-C7-C8-O9 0°, 1.77
3: O1-C2-C3-C4 152°; C6-C7-C8-O9 153°, 4.86

**CCCC(=O)OCC1CC1**

1: C1-C2-C3-C4 70°; C2-C3-C4-O5 18°; C3-C4-O6-C7 -174°; C4-O6-C7-C8 92°; O6-C7-C8-C9 -86°, 0.00
2: C1-C2-C3-C4 -70°; C2-C3-C4-O5 -16°; C3-C4-O6-C7 178°; C4-O6-C7-C8 79°; O6-C7-C8-C9 76°, 0.05
3: C1-C2-C3-C4 69°; C2-C3-C4-O5 23°; C3-C4-O6-C7 -175°; C4-O6-C7-C8 77°; O6-C7-C8-C9 145°, 0.07
4: C1-C2-C3-C4 69°; C2-C3-C4-O5 17°; C3-C4-O6-C7 -177°; C4-O6-C7-C8 179°; O6-C7-C8-C9 152°, 0.25
5: C1-C2-C3-C4 69°; C2-C3-C4-O5 18°; C3-C4-O6-C7 -178°; C4-O6-C7-C8 179°; O6-C7-C8-C9 -83°, 0.26